# Conformers (computed, gas phase, atoms numbered as in the SMILES, hydrogens last, from a machine-learned potential, ±0.1 kcal/mol)

## CC[C@@H]1C[C@@H]1/C=C\N

conformer: shape | energy above the lowest (kcal/mol)
1: C1-C2-C3-C4 158°; C4-C5-C6-C7 62°; C6-C7-N8-H20 -19° | 0.00
2: C1-C2-C3-C4 156°; C4-C5-C6-C7 -169°; C6-C7-N8-H20 -149° | 0.01
3: C1-C2-C3-C4 -83°; C4-C5-C6-C7 63°; C6-C7-N8-H20 -151° | 0.12
4: C1-C2-C3-C4 -83°; C4-C5-C6-C7 -149°; C6-C7-N8-H20 22° | 0.30
5: C1-C2-C3-C4 -84°; C4-C5-C6-C7 -149°; C6-C7-N8-H20 -18° | 0.58

## CC[C@@H]1C[C@H]1/C=C\N

1: C1-C2-C3-C4 154°; C4-C5-C6-C7 131°; C6-C7-N8-H20 -20° | 0.00
2: C1-C2-C3-C4 154°; C4-C5-C6-C7 -63°; C6-C7-N8-H20 19° | 0.20
3: C1-C2-C3-C4 -82°; C4-C5-C6-C7 133°; C6-C7-N8-H20 -20° | 0.30
4: C1-C2-C3-C4 -83°; C4-C5-C6-C7 -53°; C6-C7-N8-H20 -20° | 0.55
5: C1-C2-C3-C4 40°; C4-C5-C6-C7 -64°; C6-C7-N8-H20 151° | 1.77

## CC[C@@H]1C[C@@H]1/C=C/SC

1: C1-C2-C3-C4 151°; C4-C5-C6-C7 146°; C6-C7-S8-C9 -137° | 0.00
2: C1-C2-C3-C4 151°; C4-C5-C6-C7 144°; C6-C7-S8-C9 -139° | 0.01
3: C1-C2-C3-C4 -86°; C4-C5-C6-C7 146°; C6-C7-S8-C9 -139° | 0.41
4: C1-C2-C3-C4 156°; C4-C5-C6-C7 21°; C6-C7-S8-C9 144° | 0.71
5: C1-C2-C3-C4 -81°; C4-C5-C6-C7 30°; C6-C7-S8-C9 146° | 1.02